**Calculated electron affinities of radicals (gas phase, 298.15 K, ±0.018 eV)**

radical,anion,electron affinity (eV)
[NH]CC=CC=N,N=CC=CC[NH-],1.330
[NH]C=CC=N,N=CC=C[NH-],2.039